Calculated enthalpies of homolysis (gas phase, 298.15 K, ±0.019 eV)

**O=C(CCl)NCF**

bond	radicals formed	enthalpy of homolysis (eV)
C-C	O=[C]NCF + [CH2]Cl	3.715
C-Cl	[CH2]C(=O)NCF + chlorine atom ([Cl])	3.447
C-N	O=[C]CCl + [NH]CF	4.207
C-N	[NH]C(=O)CCl + [CH2]F	4.482
C-F	[CH2]NC(=O)CCl + fluorine atom ([F])	4.706
C-H	O=C([CH]Cl)NCF + hydrogen atom ([H])	4.024
N-H	O=C(CCl)[N]CF + hydrogen atom ([H])	4.853
C-H	O=C(CCl)N[CH]F + hydrogen atom ([H])	4.288

**O=C(CCl)NCO**

bond	radicals formed	enthalpy of homolysis (eV)
C-C	O=[C]NCO + [CH2]Cl	3.753
C-Cl	[CH2]C(=O)NCO + chlorine atom ([Cl])	3.451
C-N	O=[C]CCl + [NH]CO	4.310
C-N	[NH]C(=O)CCl + [CH2]O	4.367
C-O	[CH2]NC(=O)CCl + hydroxyl radical ([OH])	4.008
C-H	O=C([CH]Cl)NCO + hydrogen atom ([H])	4.030
N-H	O=C(CCl)[N]CO + hydrogen atom ([H])	4.884
C-H	O=C(CCl)N[CH]O + hydrogen atom ([H])	4.019
O-H	[O]CNC(=O)CCl + hydrogen atom ([H])	4.668